## Computed bond strengths (gas phase, 298.15 K, some bonds left out, ±2 kJ/mol)

### C=Cc1ncnn1C#N

bond,radicals formed,bond dissociation enthalpy (kJ/mol)
C-C,[CH]=C + N#Cn1[c]ncn1,531
C-H,C=Cc1n[c]nn1C#N + [H],499
C-H,[CH]=Cc1ncnn1C#N + [H],470
C-H,C=[C]c1ncnn1C#N + [H],452
C-N,C=CC1=NC=N[N]1 + [C]#N,432

### C=Cc1ncnn1C=C

bond,radicals formed,bond dissociation enthalpy (kJ/mol)
C-C,[CH]=C + C=Cn1[c]ncn1,517
C-H,C=Cc1n[c]nn1C=C + [H],495
C-H,[CH]=Cn1ncnc1C=C + [H],476
C-H,[CH]=Cc1ncnn1C=C + [H],473
C-H,C=[C]n1ncnc1C=C + [H],467
C-H,C=[C]c1ncnn1C=C + [H],445
C-N,C=CC1=NC=N[N]1 + [CH]=C,420

### C=Cc1ncnnc1CN

bond,radicals formed,bond dissociation enthalpy (kJ/mol)
C-H,[CH]=Cc1ncnnc1CN + [H],471
C-C,[CH]=C + NCc1[c]ncnn1,461
C-H,C=Cc1n[c]nnc1CN + [H],460
C-H,C=[C]c1ncnnc1CN + [H],438
N-H,C=Cc1ncnnc1C[NH] + [H],424
C-C,C=Cc1[c]nncn1 + [CH2]N,385
C-H,C=Cc1ncnnc1[CH]N + [H],318
C-N,[CH2]c1nncnc1C=C + [NH2],316

### C=Cc1ncon1

bond,radicals formed,bond dissociation enthalpy (kJ/mol)
C-C,[CH]=C + [c]1ncon1,524
C-H,C=Cc1n[c]on1 + [H],497
C-H,[CH]=Cc1ncon1 + [H],473
C-H,C=[C]c1ncon1 + [H],471

### C=Cc1nn[nH]n1

bond,radicals formed,bond dissociation enthalpy (kJ/mol)
C-C,[CH]=C + [c]1nn[nH]n1,532
C-H,[CH]=Cc1nn[nH]n1 + [H],473
N-H,C=CC1=N[N]N=N1 + [H],433

### C=Cc1nnc(C#N)o1

bond,radicals formed,bond dissociation enthalpy (kJ/mol)
C-C,C=Cc1nn[c]o1 + [C]#N,558
C-C,[CH]=C + N#Cc1nn[c]o1,541
C-H,[CH]=Cc1nnc(C#N)o1 + [H],473

### C=Cc1nnc(C(=O)OCOc2ncon2)c(S)n1

bond,radicals formed,bond dissociation enthalpy (kJ/mol)
C-H,C=Cc1nnc(C(=O)OCOc2n[c]on2)c(S)n1 + [H],499
C-C,[CH]=C + O=C(OCOc1ncon1)c1nn[c]nc1S,492
C-H,C=[C]c1nnc(C(=O)OCOc2ncon2)c(S)n1 + [H],474
C-H,[CH]=Cc1nnc(C(=O)OCOc2ncon2)c(S)n1 + [H],472
C-O,C=Cc1nnc(C(=O)OC[O])c(S)n1 + [c]1ncon1,447
C-H,C=Cc1nnc(C(=O)O[CH]Oc2ncon2)c(S)n1 + [H],422
C-C,C=Cc1nn[c]c(S)n1 + O=[C]OCOc1ncon1,416
C-O,C=Cc1nnc([C]=O)c(S)n1 + [O]COc1ncon1,401
C-O,C=Cc1nnc(C([O])=O)c(S)n1 + [CH2]Oc1ncon1,378
S-H,C=Cc1nnc(C(=O)OCOc2ncon2)c([S])n1 + [H],362
C-S,C=Cc1n[c]c(C(=O)OCOc2ncon2)nn1 + [SH],355
C-O,[CH2]OC(=O)c1nnc(C=C)nc1S + [O]c1ncon1,309

### C=Cc1nnc(Cl)[nH]1

bond,radicals formed,bond dissociation enthalpy (kJ/mol)
C-C,[CH]=C + Clc1nn[c][nH]1,520
C-H,[CH]=Cc1nnc(Cl)[nH]1 + [H],464
C-Cl,C=Cc1nn[c][nH]1 + [Cl],416
N-H,C=CC1=NN=C(Cl)[N]1 + [H],384